## Conformers, computed (gas phase, atoms numbered as in the SMILES, hydrogens last, ±0.004 eV)

### O=[N+]([O-])[C@H]1CCC[C@H](c2ccccc2)C1

conformer	shape	relative energy (eV)
1	O1-N2-C4-C5 -61°; C7-C8-C9-C10 -57°; N2 on C4 axial; C9 on C8 equatorial	0.000
2	O1-N2-C4-C5 -82°; C7-C8-C9-C10 -61°	0.168
3	O1-N2-C4-C5 118°; C7-C8-C9-C10 122°	0.193
4	O1-N2-C4-C5 161°; C7-C8-C9-C10 132°	0.204

### O=[N+]([O-])[C@H]1CCC[C@@H](c2ccccc2)C1

conformer	shape	relative energy (eV)
1	O1-N2-C4-C5 -61°; C7-C8-C9-C10 -118°; N2 on C4 equatorial; C9 on C8 equatorial	0.000
2	O1-N2-C4-C5 -114°; C7-C8-C9-C10 61°	0.254
3	O1-N2-C4-C5 -55°; C7-C8-C9-C10 -111°	0.256
4	O1-N2-C4-C5 -59°; C7-C8-C9-C10 -124°	0.299

### O=S(=O)(N[C@H]1CNSC1)c1ncc(O)nn1

conformer	shape	relative energy (eV)
1	O1-S2-N4-C5 -177°; S2-N4-C5-C6 98°; O1-S2-C10-N11 77°; C12-C13-O14-H25 -180°	0.000
2	O1-S2-N4-C5 51°; S2-N4-C5-C6 -40°; O1-S2-C10-N11 16°; C12-C13-O14-H25 -180°; hydrogen bond N7-H···O1 2.23 Å	0.044
3	O1-S2-N4-C5 -172°; S2-N4-C5-C6 -141°; O1-S2-C10-N11 -57°; C12-C13-O14-H25 -180°	0.060
4	O1-S2-N4-C5 -176°; S2-N4-C5-C6 -38°; O1-S2-C10-N11 59°; C12-C13-O14-H25 179°; hydrogen bond N7-H···O3 2.27 Å	0.061
5	O1-S2-N4-C5 10°; S2-N4-C5-C6 77°; O1-S2-C10-N11 -117°; C12-C13-O14-H25 180°; hydrogen bond N7-H···N11 2.28 Å	0.082

### O=C(Nc1ccoc1)Nc1cccc2ccccc12

conformer	shape	relative energy (eV)
1	O1-C2-N3-C4 3°; C2-N3-C4-C5 179°; O1-C2-N9-C10 167°; C2-N9-C10-C11 -104°	0.000
2	O1-C2-N3-C4 6°; C2-N3-C4-C5 173°; O1-C2-N9-C10 165°; C2-N9-C10-C11 -105°	0.001
3	O1-C2-N3-C4 -1°; C2-N3-C4-C5 -178°; O1-C2-N9-C10 166°; C2-N9-C10-C11 79°	0.013
4	O1-C2-N3-C4 5°; C2-N3-C4-C5 -2°; O1-C2-N9-C10 169°; C2-N9-C10-C11 -106°	0.062
5	O1-C2-N3-C4 -2°; C2-N3-C4-C5 -178°; O1-C2-N9-C10 4°; C2-N9-C10-C11 20°	0.097